Bond strengths (calculated, isolated molecules, 298.15 K, some bonds left out, machine-learned potential, ±0.6 kcal/mol)

CCc1cc(CC)cc(NC(C)=O)c1:

bond: radicals formed | bond dissociation enthalpy (kcal/mol)
- C-C: [CH3] + [CH2]c1cc(CC)cc(NC(C)=O)c1 | 77.7
- C-C: [CH2]C + CCc1c[c]cc(NC(C)=O)c1 | 102.2
- C-N: CCc1c[c]cc(CC)c1 + CC([NH])=O | 109.6
- C-N: CCc1cc([NH])cc(CC)c1 + C[C]=O | 82.7
- C-C: CCc1cc(CC)cc(N[C]=O)c1 + [CH3] | 87.5
- C-H: [CH2]Cc1cc(CC)cc(NC(C)=O)c1 + [H] | 101.7
- C-H: C[CH]c1cc(CC)cc(NC(C)=O)c1 + [H] | 87.3
- C-H: CCc1[c]c(CC)cc(NC(C)=O)c1 + [H] | 113.1
- C-H: CCc1[c]c(NC(C)=O)cc(CC)c1 + [H] | 113.2
- N-H: CCc1cc(CC)cc([N]C(C)=O)c1 + [H] | 95.6
- C-H: [CH2]C(=O)Nc1cc(CC)cc(CC)c1 + [H] | 97.8

ClC1CCCC(Cl)N1:

- C-Cl: [Cl] + ClC1CCC[CH]N1 | 80.1
- C-H: Cl[C]1CCCC(Cl)N1 + [H] | 92.7
- C-H: ClC1C[CH]CC(Cl)N1 + [H] | 100.1
- N-H: ClC1CCCC(Cl)[N]1 + [H] | 101.3

CCCCC(CCc1ccccc1)C(=O)O:

- C-C: [CH3] + [CH2]CCC(CCc1ccccc1)C(=O)O | 88.7
- C-C: [CH2]C + [CH2]CC(CCc1ccccc1)C(=O)O | 87.9
- C-C: [CH2]CC + [CH2]C(CCc1ccccc1)C(=O)O | 89.1
- C-C: [CH2]CCC + O=C(O)[CH]CCc1ccccc1 | 81.8
- C-C: CCCC[CH]C(=O)O + [CH2]Cc1ccccc1 | 83.1
- C-C: [CH2]C(CCCC)C(=O)O + [CH2]c1ccccc1 | 77.5
- C-C: [CH2]CC(CCCC)C(=O)O + [c]1ccccc1 | 102.8
- C-C: CCCC[CH]CCc1ccccc1 + O=[C]O | 91.2
- C-O: CCCCC([C]=O)CCc1ccccc1 + [OH] | 108.5
- C-H: [CH2]CCCC(CCc1ccccc1)C(=O)O + [H] | 100.4
- C-H: C[CH]CCC(CCc1ccccc1)C(=O)O + [H] | 98.5
- C-H: CC[CH]CC(CCc1ccccc1)C(=O)O + [H] | 98.1
- C-H: CCC[CH]C(CCc1ccccc1)C(=O)O + [H] | 98.4
- C-H: CCCC[C](CCc1ccccc1)C(=O)O + [H] | 90.2
- C-H: CCCCC([CH]Cc1ccccc1)C(=O)O + [H] | 100.0
- C-H: CCCCC(C[CH]c1ccccc1)C(=O)O + [H] | 88.7
- C-H: CCCCC(CCc1[c]cccc1)C(=O)O + [H] | 112.4
- C-H: CCCCC(CCc1c[c]ccc1)C(=O)O + [H] | 112.5
- C-H: CCCCC(CCc1cc[c]cc1)C(=O)O + [H] | 111.9
- O-H: CCCCC(CCc1ccccc1)C([O])=O + [H] | 108.3

CC(=O)Oc1ccnc(C(C)(C)C)n1:

- C-C: [CH3] + CC(C)(C)c1nccc(O[C]=O)n1 | 92.3
- C-O: C[C]=O + CC(C)(C)c1nccc([O])n1 | 84.9
- C-O: CC([O])=O + CC(C)(C)c1n[c]ccn1 | 97.8
- C-C: CC(=O)Oc1ccn[c]n1 + C[C](C)C | 99.6
- C-C: C[C](C)c1nccc(OC(C)=O)n1 + [CH3] | 75.5
- C-H: [CH2]C(=O)Oc1ccnc(C(C)(C)C)n1 + [H] | 98.8
- C-H: CC(=O)Oc1[c]cnc(C(C)(C)C)n1 + [H] | 114.8
- C-H: CC(=O)Oc1c[c]nc(C(C)(C)C)n1 + [H] | 106.8
- C-H: [CH2]C(C)(C)c1nccc(OC(C)=O)n1 + [H] | 102.9

COCC(C)CN:

- C-O: [CH3] + CC(CN)C[O] | 82.8
- C-O: C[O] + [CH2]C(C)CN | 86.1
- C-C: [CH2]OC + C[CH]CN | 85.9
- C-C: COC[CH]CN + [CH3] | 90.1
- C-C: C[CH]COC + [CH2]N | 81.9
- C-N: [CH2]C(C)COC + [NH2] | 85.7
- C-H: [CH2]OCC(C)CN + [H] | 96.0
- C-H: CO[CH]C(C)CN + [H] | 95.2
- C-H: COC[C](C)CN + [H] | 98.2
- C-H: [CH2]C(CN)COC + [H] | 101.5
- C-H: COCC(C)[CH]N + [H] | 91.8
- N-H: COCC(C)C[NH] + [H] | 98.9

BrCc1ccccc1:

- C-Br: [Br] + [CH2]c1ccccc1 | 58.5
- C-C: [CH2]Br + [c]1ccccc1 | 102.5
- C-H: Br[CH]c1ccccc1 + [H] | 88.2
- C-H: BrCc1[c]cccc1 + [H] | 113.1
- C-H: BrCc1c[c]ccc1 + [H] | 112.9
- C-H: BrCc1cc[c]cc1 + [H] | 113.0

CP(C)c1nsc2ncncc12:

- C-P: [CH3] + C[P]c1nsc2ncncc12 | 70.3
- C-P: C[P]C + [c]1nsc2ncncc12 | 84.4
- C-H: [CH2]P(C)c1nsc2ncncc12 + [H] | 98.8
- C-H: CP(C)c1nsc2n[c]ncc12 + [H] | 109.6
- C-H: CP(C)c1nsc2ncn[c]c12 + [H] | 106.7

CN(C)c1cccc(C(=O)NCC(N)=O)c1:

- C-N: [CH3] + C[N]c1cccc(C(=O)NCC(N)=O)c1 | 70.9
- C-N: C[N]C + NC(=O)CNC(=O)c1c[c]ccc1 | 95.8
- C-C: CN(C)c1c[c]ccc1 + NC(=O)CN[C]=O | 103.2
- C-N: CN(C)c1cccc([C]=O)c1 + [NH]CC(N)=O | 96.1
- C-N: CN(C)c1cccc(C([NH])=O)c1 + [CH2]C(N)=O | 93.1
- C-C: [CH2]NC(=O)c1cccc(N(C)C)c1 + N[C]=O | 82.3
- C-N: CN(C)c1cccc(C(=O)NC[C]=O)c1 + [NH2] | 102.1
- C-H: [CH2]N(C)c1cccc(C(=O)NCC(N)=O)c1 + [H] | 90.2
- C-H: CN(C)c1[c]ccc(C(=O)NCC(N)=O)c1 + [H] | 111.6
- C-H: CN(C)c1c[c]cc(C(=O)NCC(N)=O)c1 + [H] | 112.5
- C-H: CN(C)c1cc[c]c(C(=O)NCC(N)=O)c1 + [H] | 112.0
- N-H: CN(C)c1cccc(C(=O)[N]CC(N)=O)c1 + [H] | 107.1
- C-H: CN(C)c1cccc(C(=O)N[CH]C(N)=O)c1 + [H] | 85.0
- N-H: CN(C)c1cccc(C(=O)NCC([NH])=O)c1 + [H] | 113.8
- C-H: CN(C)c1[c]c(C(=O)NCC(N)=O)ccc1 + [H] | 110.3